## Conformers, calculated (gas phase, atoms numbered as in the SMILES, hydrogens last, ±0.4 kJ/mol)

### CCC(=O)Nc1ccc(P(C)C)nc1

{"conformer": "1", "shape": "C1-C2-C3-O4 1°; C2-C3-N5-C6 180°; C3-N5-C6-C7 0°; C8-C9-P10-C11 -131°", "energy_above_the_lowest_kj_per_mol": 0.0}
{"conformer": "2", "shape": "C1-C2-C3-O4 -16°; C2-C3-N5-C6 177°; C3-N5-C6-C7 0°; C8-C9-P10-C11 -131°", "energy_above_the_lowest_kj_per_mol": 0.1}
{"conformer": "3", "shape": "C1-C2-C3-O4 2°; C2-C3-N5-C6 -179°; C3-N5-C6-C7 178°; C8-C9-P10-C11 129°", "energy_above_the_lowest_kj_per_mol": 4.5}
{"conformer": "4", "shape": "C1-C2-C3-O4 -20°; C2-C3-N5-C6 176°; C3-N5-C6-C7 -179°; C8-C9-P10-C11 -132°", "energy_above_the_lowest_kj_per_mol": 4.6}

### CCC(=O)Nc1cccc([C@H](O)S/C=N/O)c1O

{"conformer": "1", "shape": "C1-C2-C3-O4 42°; C2-C3-N5-C6 175°; C3-N5-C6-C7 -142°; C9-C10-C11-O12 -135°; C10-C11-O12-H29 -52°; hydrogen bond O18-H···O4 1.63 Å", "energy_above_the_lowest_kj_per_mol": 0.0}
{"conformer": "2", "shape": "C1-C2-C3-O4 -1°; C2-C3-N5-C6 -1°; C3-N5-C6-C7 2°; C9-C10-C11-O12 -144°; C10-C11-O12-H29 179°; hydrogen bond O12-H···N15 1.97 Å; hydrogen bond O18-H···O12 1.81 Å", "energy_above_the_lowest_kj_per_mol": 3.0}
{"conformer": "3", "shape": "C1-C2-C3-O4 -72°; C2-C3-N5-C6 0°; C3-N5-C6-C7 -42°; C9-C10-C11-O12 -144°; C10-C11-O12-H29 178°; hydrogen bond O12-H···N15 1.98 Å; hydrogen bond O18-H···O12 1.82 Å", "energy_above_the_lowest_kj_per_mol": 3.1}
{"conformer": "4", "shape": "C1-C2-C3-O4 -4°; C2-C3-N5-C6 179°; C3-N5-C6-C7 1°; C9-C10-C11-O12 -153°; C10-C11-O12-H29 -166°; hydrogen bond O18-H···O12 1.77 Å", "energy_above_the_lowest_kj_per_mol": 6.9}

### CCC(=O)Nc1cccc([C@H](O)S/C=N\O)c1O

{"conformer": "1", "shape": "C1-C2-C3-O4 -39°; C2-C3-N5-C6 170°; C3-N5-C6-C7 -141°; C9-C10-C11-O12 -135°; C10-C11-O12-H29 -52°; hydrogen bond O18-H···O4 1.63 Å", "energy_above_the_lowest_kj_per_mol": 0.0}
{"conformer": "2", "shape": "C1-C2-C3-O4 -20°; C2-C3-N5-C6 169°; C3-N5-C6-C7 -139°; C9-C10-C11-O12 -134°; C10-C11-O12-H29 -53°; hydrogen bond O18-H···O4 1.64 Å", "energy_above_the_lowest_kj_per_mol": 0.2}
{"conformer": "3", "shape": "C1-C2-C3-O4 28°; C2-C3-N5-C6 -176°; C3-N5-C6-C7 -1°; C9-C10-C11-O12 -145°; C10-C11-O12-H29 174°; hydrogen bond O12-H···O16 1.88 Å; hydrogen bond O18-H···O12 1.81 Å", "energy_above_the_lowest_kj_per_mol": 1.2}
{"conformer": "4", "shape": "C1-C2-C3-O4 -43°; C2-C3-N5-C6 -176°; C3-N5-C6-C7 144°; C9-C10-C11-O12 16°; C10-C11-O12-H29 -172°; hydrogen bond O18-H···O4 1.65 Å", "energy_above_the_lowest_kj_per_mol": 6.2}
{"conformer": "5", "shape": "C1-C2-C3-O4 -2°; C2-C3-N5-C6 179°; C3-N5-C6-C7 0°; C9-C10-C11-O12 -154°; C10-C11-O12-H29 -165°; hydrogen bond O18-H···O12 1.77 Å", "energy_above_the_lowest_kj_per_mol": 6.5}

### CCC(=O)Nc1cnc(N[C@]2(CC)CCCCNCC2)s1

{"conformer": "1", "shape": "C1-C2-C3-O4 4°; C2-C3-N5-C6 -179°; C3-N5-C6-C7 -3°; N8-C9-N10-C11 18°; C9-N10-C11-C12 -64°", "energy_above_the_lowest_kj_per_mol": 0.0}
{"conformer": "2", "shape": "C1-C2-C3-O4 3°; C2-C3-N5-C6 -180°; C3-N5-C6-C7 0°; N8-C9-N10-C11 -19°; C9-N10-C11-C12 63°", "energy_above_the_lowest_kj_per_mol": 12.8}
{"conformer": "3", "shape": "C1-C2-C3-O4 -4°; C2-C3-N5-C6 178°; C3-N5-C6-C7 -3°; N8-C9-N10-C11 15°; C9-N10-C11-C12 -89°", "energy_above_the_lowest_kj_per_mol": 13.0}
{"conformer": "4", "shape": "C1-C2-C3-O4 -42°; C2-C3-N5-C6 178°; C3-N5-C6-C7 179°; N8-C9-N10-C11 -20°; C9-N10-C11-C12 -171°", "energy_above_the_lowest_kj_per_mol": 13.9}
{"conformer": "5", "shape": "C1-C2-C3-O4 -3°; C2-C3-N5-C6 -179°; C3-N5-C6-C7 -2°; N8-C9-N10-C11 -16°; C9-N10-C11-C12 -48°", "energy_above_the_lowest_kj_per_mol": 16.2}